# Tautomers, calculated (isolated molecules, 298.15 K, ±1.7 kJ/mol)

{"tautomer_a": "N#Cc1ccc[nH]c1=N", "tautomer_b": "N#Cc1cccnc1N", "delta_h_a_to_b_kj_per_mol": -62.3, "delta_g_a_to_b_kj_per_mol": -62.6, "b_at_equilibrium": ">99"}
{"tautomer_a": "N#Cc1ccc[nH]c1=S", "tautomer_b": "N#Cc1cccnc1S", "delta_h_a_to_b_kj_per_mol": -12.2, "delta_g_a_to_b_kj_per_mol": -13.1, "b_at_equilibrium": ">99"}